Conformers (computed, gas phase, atoms numbered as in the SMILES, hydrogens last, ±0.4 kJ/mol)

CCOc1nnnc2csc(/C=C/[C@]34C[C@H](N)N[C@@H]3CSCN4)c12

| conformer | shape | energy above the lowest (kJ/mol) |
| --- | --- | --- |
| 1 | C1-C2-O3-C4 177°; C2-O3-C4-N5 1°; S10-C11-C12-C13 -20°; C12-C13-C14-C15 -99°; C15-C16-N17-H36 64°; C13 on C14 axial; C15 on C14 equatorial; N18 on C19 equatorial | 0.00 |
| 2 | C1-C2-O3-C4 81°; C2-O3-C4-N5 2°; S10-C11-C12-C13 -16°; C12-C13-C14-C15 -105°; C15-C16-N17-H36 172°; C13 on C14 axial; C15 on C14 equatorial; N18 on C19 equatorial | 8.56 |
| 3 | C1-C2-O3-C4 81°; C2-O3-C4-N5 3°; S10-C11-C12-C13 -22°; C12-C13-C14-C15 -104°; C15-C16-N17-H36 178°; C13 on C14 axial; C15 on C14 equatorial; N18 on C19 equatorial | 11.59 |
| 4 | C1-C2-O3-C4 -79°; C2-O3-C4-N5 -6°; S10-C11-C12-C13 -140°; C12-C13-C14-C15 -75°; C15-C16-N17-H36 -58°; C13 on C14 axial; C15 on C14 equatorial; N18 on C19 equatorial | 12.59 |
| 5 | C1-C2-O3-C4 177°; C2-O3-C4-N5 1°; S10-C11-C12-C13 -18°; C12-C13-C14-C15 -106°; C15-C16-N17-H36 77°; C13 on C14 axial; C15 on C14 equatorial; N18 on C19 equatorial | 12.67 |

CCOc1nnnc2csc(/C=C/[C@]34C[C@@H](N)N[C@@H]3CSCN4)c12

| conformer | shape | energy above the lowest (kJ/mol) |
| --- | --- | --- |
| 1 | C1-C2-O3-C4 -81°; C2-O3-C4-N5 0°; S10-C11-C12-C13 -6°; C12-C13-C14-C15 -104°; C15-C16-N17-H36 62°; C13 on C14 axial; C15 on C14 equatorial; N18 on C19 equatorial | 0.00 |
| 2 | C1-C2-O3-C4 179°; C2-O3-C4-N5 1°; S10-C11-C12-C13 -18°; C12-C13-C14-C15 -106°; C15-C16-N17-H36 -161°; C13 on C14 axial; C15 on C14 equatorial; N18 on C19 equatorial | 1.23 |
| 3 | C1-C2-O3-C4 -178°; C2-O3-C4-N5 -1°; S10-C11-C12-C13 14°; C12-C13-C14-C15 0°; C15-C16-N17-H36 36° | 7.12 |
| 4 | C1-C2-O3-C4 -83°; C2-O3-C4-N5 2°; S10-C11-C12-C13 -14°; C12-C13-C14-C15 -148°; C15-C16-N17-H36 61° | 8.37 |
| 5 | C1-C2-O3-C4 -83°; C2-O3-C4-N5 3°; S10-C11-C12-C13 -21°; C12-C13-C14-C15 -150°; C15-C16-N17-H36 33° | 10.66 |

CCOc1nnnc2csc(/C=C\[C@]34C[C@H](N)N[C@H]3CSCN4)c12

| conformer | shape | energy above the lowest (kJ/mol) |
| --- | --- | --- |
| 1 | C1-C2-O3-C4 81°; C2-O3-C4-N5 -1°; S10-C11-C12-C13 58°; C12-C13-C14-C15 -85°; C15-C16-N17-H36 177° | 0.00 |
| 2 | C1-C2-O3-C4 -81°; C2-O3-C4-N5 -4°; S10-C11-C12-C13 71°; C12-C13-C14-C15 -100°; C15-C16-N17-H36 -69° | 0.26 |
| 3 | C1-C2-O3-C4 -176°; C2-O3-C4-N5 -2°; S10-C11-C12-C13 -102°; C12-C13-C14-C15 -100°; C15-C16-N17-H36 -68° | 2.47 |
| 4 | C1-C2-O3-C4 179°; C2-O3-C4-N5 3°; S10-C11-C12-C13 -61°; C12-C13-C14-C15 -40°; C15-C16-N17-H36 179°; C13 on C14 equatorial; C15 on C14 axial; N18 on C19 equatorial | 10.17 |
| 5 | C1-C2-O3-C4 -180°; C2-O3-C4-N5 -4°; S10-C11-C12-C13 83°; C12-C13-C14-C15 171°; C15-C16-N17-H36 70° | 11.85 |

CCOc1nnnc2nc(C(F)(F)F)[nH]c12

| conformer | shape | energy above the lowest (kJ/mol) |
| --- | --- | --- |
| 1 | C1-C2-O3-C4 -180°; C2-O3-C4-N5 0°; N9-C10-C11-F12 -179° | 0.00 |
| 2 | C1-C2-O3-C4 -81°; C2-O3-C4-N5 -1°; N9-C10-C11-F12 -60° | 0.82 |
| 3 | C1-C2-O3-C4 81°; C2-O3-C4-N5 0°; N9-C10-C11-F12 -170° | 0.94 |

CCOc1nnnc2nc([C@H](O)[C@]34CCC[C@H]3[C@H](F)C4)ncc12

| conformer | shape | energy above the lowest (kJ/mol) |
| --- | --- | --- |
| 1 | C1-C2-O3-C4 -81°; C2-O3-C4-N5 -1°; N9-C10-C11-O12 27°; C10-C11-O12-H30 -26°; C10-C11-C13-C14 178°; hydrogen bond O12-H···N9 2.06 Å | 0.00 |
| 2 | C1-C2-O3-C4 -80°; C2-O3-C4-N5 -2°; N9-C10-C11-O12 7°; C10-C11-O12-H30 -6°; C10-C11-C13-C14 53°; hydrogen bond O12-H···N9 2.00 Å | 3.18 |
| 3 | C1-C2-O3-C4 180°; C2-O3-C4-N5 0°; N9-C10-C11-O12 -151°; C10-C11-O12-H30 -32°; C10-C11-C13-C14 -66°; hydrogen bond O12-H···N21 2.12 Å | 4.94 |
| 4 | C1-C2-O3-C4 -82°; C2-O3-C4-N5 0°; N9-C10-C11-O12 -153°; C10-C11-O12-H30 -31°; C10-C11-C13-C14 -68°; hydrogen bond O12-H···N21 2.09 Å | 6.04 |
| 5 | C1-C2-O3-C4 -179°; C2-O3-C4-N5 -1°; N9-C10-C11-O12 18°; C10-C11-O12-H30 -17°; C10-C11-C13-C14 55°; hydrogen bond O12-H···N9 2.05 Å | 7.43 |

CCOc1nnnc2nc([C@H](O)[C@]34CCC[C@@H]3[C@H](F)C4)ncc12

| conformer | shape | energy above the lowest (kJ/mol) |
| --- | --- | --- |
| 1 | C1-C2-O3-C4 -179°; C2-O3-C4-N5 0°; N9-C10-C11-O12 33°; C10-C11-O12-H30 -36°; C10-C11-C13-C14 40°; hydrogen bond O12-H···N9 2.11 Å | 0.00 |
| 2 | C1-C2-O3-C4 -179°; C2-O3-C4-N5 1°; N9-C10-C11-O12 -144°; C10-C11-O12-H30 -39°; C10-C11-C13-C14 38°; hydrogen bond O12-H···N21 2.11 Å | 2.61 |
| 3 | C1-C2-O3-C4 -179°; C2-O3-C4-N5 -1°; N9-C10-C11-O12 32°; C10-C11-O12-H30 -29°; C10-C11-C13-C14 163°; hydrogen bond O12-H···N9 2.04 Å | 6.22 |
| 4 | C1-C2-O3-C4 -81°; C2-O3-C4-N5 -1°; N9-C10-C11-O12 35°; C10-C11-O12-H30 -62°; C10-C11-C13-C14 -92° | 6.60 |
| 5 | C1-C2-O3-C4 -82°; C2-O3-C4-N5 0°; N9-C10-C11-O12 -144°; C10-C11-O12-H30 -32°; C10-C11-C13-C14 164°; hydrogen bond O12-H···N21 2.07 Å | 8.36 |